Torsional profiles, computed (gas phase, the rest relaxed at each angle, atoms numbered as in the SMILES, hydrogens last, ±0.4 kJ/mol):

O=C1OCC[C@@H]1C1CC1:

| C5-C6-C7-C8 angle (degrees) | relative energy (kJ/mol) |
| --- | --- |
| 0 | 6.5 |
| 30 | 9.7 |
| 60 | 4.3 |
| 90 | 0.0 |
| 120 | 7.6 |
| 150 | 14.0 |
| 180 | 4.4 |
| 210 | 1.3 |
| 240 | 10.8 |
| 270 | 15.4 |
| 300 | 5.3 |
| 330 | 2.4 |

C#CC[C@@H](C)Br:

| C2-C3-C4-C5 angle (degrees) | relative energy (kJ/mol) |
| --- | --- |
| 0 | 21.9 |
| 30 | 11.6 |
| 60 | 0.0 |
| 90 | 7.1 |
| 120 | 17.8 |
| 150 | 9.7 |
| 180 | 4.6 |
| 210 | 18.3 |
| 240 | 30.3 |
| 270 | 17.2 |
| 300 | 3.9 |
| 330 | 10.9 |